## Computed electron affinities of radicals (isolated molecules, 298.15 K, machine-learned potential, ±3 kJ/mol)

radical: anion, electron affinity (kJ/mol)
- O=C([N]c1cn[nH]c1)C1CCCC1Nc1ccncc1: O=C([N-]c1cn[nH]c1)C1CCCC1Nc1ccncc1, 298
- O=C(NC1=C[N]N=C1)C1CCCC1Nc1ccncc1: O=C(Nc1cn[n-]c1)C1CCCC1Nc1ccncc1, 286
- O=C(Nc1cn[nH]c1)[C]1CCCC1Nc1ccncc1: O=C(Nc1cn[nH]c1)[C-]1CCCC1Nc1ccncc1, 196
- O=C(Nc1cn[nH]c1)C1CCCC1[N]c1ccncc1: O=C(Nc1cn[nH]c1)C1CCCC1[N-]c1ccncc1, 282
- O=C([N]c1cn[nH]n1)C1CN1COc1ccc2nnsc2c1: O=C([N-]c1cn[nH]n1)C1CN1COc1ccc2nnsc2c1, 331
- O=C(NC1=N[N]N=C1)C1CN1COc1ccc2nnsc2c1: O=C(Nc1cn[n-]n1)C1CN1COc1ccc2nnsc2c1, 327
- O=C(Nc1cn[nH]n1)[C]1CN1COc1ccc2nnsc2c1: O=C(Nc1cn[nH]n1)[C-]1CN1COc1ccc2nnsc2c1, 229